Electron affinities of radicals, computed (gas phase, 298.15 K, machine-learned potential, ±0.02 eV):

radical,anion,electron affinity (eV)
[C]#Cc1nnc(C=C)s1,[C-]#Cc1nnc(C=C)s1,3.878
[CH2]C(=O)OCOCCF,[CH2-]C(=O)OCOCCF,2.243
[CH2]S(=O)(=O)C(=C)C1CC1,C=C(C1CC1)S([CH2-])(=O)=O,2.304
[C]#CCC=CC=O,[C-]#CCC=CC=O,3.285
CC(C)O[O],CC(C)O[O-],1.200
N#CN1CCC(C[O])C1,N#CN1CCC(C[O-])C1,2.521
O=C[CH]OC(F)(F)F,O=C[CH-]OC(F)(F)F,2.244